**Conformers, calculated (gas phase, atoms numbered as in the SMILES, hydrogens last, from a machine-learned potential, ±0.4 kJ/mol)**

C[Si](C)(C)[SiH2]Cc1ccc(C#N)cc1

conformer  shape                                                    energy above the lowest (kJ/mol)
1          C1-Si2-Si5-C6 170°; Si2-Si5-C6-C7 50°; Si5-C6-C7-C8 71°  0.00
2          C1-Si2-Si5-C6 59°; Si2-Si5-C6-C7 180°; Si5-C6-C7-C8 89°  5.50

Cc1ccc(C[SiH2]B(O)O)cc1

conformer  shape                                                                                            energy above the lowest (kJ/mol)
1          C4-C5-C6-Si7 87°; C5-C6-Si7-B8 -59°; C6-Si7-B8-O9 -52°; Si7-B8-O9-H22 -180°; Si7-B8-O10-H23 -2°  0.00
2          C4-C5-C6-Si7 104°; C5-C6-Si7-B8 -54°; C6-Si7-B8-O9 34°; Si7-B8-O9-H22 -2°; Si7-B8-O10-H23 2°     1.23
3          C4-C5-C6-Si7 82°; C5-C6-Si7-B8 59°; C6-Si7-B8-O9 40°; Si7-B8-O9-H22 180°; Si7-B8-O10-H23 -180°   14.41
4          C4-C5-C6-Si7 -87°; C5-C6-Si7-B8 180°; C6-Si7-B8-O9 30°; Si7-B8-O9-H22 -1°; Si7-B8-O10-H23 1°     14.50

Cc1ccc(C[SiH2]CC#N)cc1

conformer  shape                                                      energy above the lowest (kJ/mol)
1          C4-C5-C6-Si7 79°; C5-C6-Si7-C8 53°; C6-Si7-C8-C9 55°       0.00
2          C4-C5-C6-Si7 79°; C5-C6-Si7-C8 53°; C6-Si7-C8-C9 180°      6.27
3          C4-C5-C6-Si7 98°; C5-C6-Si7-C8 -53°; C6-Si7-C8-C9 -180°    6.33
4          C4-C5-C6-Si7 89°; C5-C6-Si7-C8 -180°; C6-Si7-C8-C9 56°     7.00
5          C4-C5-C6-Si7 -89°; C5-C6-Si7-C8 -180°; C6-Si7-C8-C9 -180°  10.36

Cc1ccc(C[SiH2]CC(=O)O)cc1

conformer  shape                                                                                           energy above the lowest (kJ/mol)
1          C4-C5-C6-Si7 85°; C5-C6-Si7-C8 61°; C6-Si7-C8-C9 66°; Si7-C8-C9-O10 -77°; C8-C9-O11-H25 -177°   0.00
2          C4-C5-C6-Si7 -89°; C5-C6-Si7-C8 61°; C6-Si7-C8-C9 66°; Si7-C8-C9-O10 -77°; C8-C9-O11-H25 -177°  0.10
3          C4-C5-C6-Si7 -94°; C5-C6-Si7-C8 60°; C6-Si7-C8-C9 75°; Si7-C8-C9-O10 99°; C8-C9-O11-H25 179°    3.26
4          C4-C5-C6-Si7 70°; C5-C6-Si7-C8 70°; C6-Si7-C8-C9 -41°; Si7-C8-C9-O10 108°; C8-C9-O11-H25 173°   5.56

Cc1ccc(C[SiH2]CN)cc1

conformer  shape                                                                       energy above the lowest (kJ/mol)
1          C4-C5-C6-Si7 89°; C5-C6-Si7-C8 58°; C6-Si7-C8-N9 60°; Si7-C8-N9-H23 64°     0.00
2          C4-C5-C6-Si7 78°; C5-C6-Si7-C8 47°; C6-Si7-C8-N9 -77°; Si7-C8-N9-H23 63°    3.47
3          C4-C5-C6-Si7 105°; C5-C6-Si7-C8 -55°; C6-Si7-C8-N9 -54°; Si7-C8-N9-H23 72°  3.71
4          C4-C5-C6-Si7 88°; C5-C6-Si7-C8 -179°; C6-Si7-C8-N9 64°; Si7-C8-N9-H23 65°   5.23
5          C4-C5-C6-Si7 81°; C5-C6-Si7-C8 55°; C6-Si7-C8-N9 171°; Si7-C8-N9-H23 -64°   5.71

Cc1ccc(C[SiH2]CO)cc1

conformer  shape                                                                       energy above the lowest (kJ/mol)
1          C4-C5-C6-Si7 86°; C5-C6-Si7-C8 57°; C6-Si7-C8-O9 55°; Si7-C8-O9-H23 178°    0.00
2          C4-C5-C6-Si7 80°; C5-C6-Si7-C8 47°; C6-Si7-C8-O9 -73°; Si7-C8-O9-H23 62°    1.09
3          C4-C5-C6-Si7 88°; C5-C6-Si7-C8 -59°; C6-Si7-C8-O9 -57°; Si7-C8-O9-H23 -65°  2.57
4          C4-C5-C6-Si7 68°; C5-C6-Si7-C8 43°; C6-Si7-C8-O9 47°; Si7-C8-O9-H23 -76°    2.91
5          C4-C5-C6-Si7 88°; C5-C6-Si7-C8 180°; C6-Si7-C8-O9 56°; Si7-C8-O9-H23 179°   4.96